Relaxed molecules: computed positions (bohr); atoms in the order of the SMILES, hydrogens last

18
C6H10BrN
C -2.190 3.145 1.397
C -0.129 3.338 -0.034
C 1.337 1.165 -1.145
C 0.023 -1.343 -0.829
C -1.773 -2.104 -2.876
Br 0.075 -2.921 -5.967
N 0.225 -2.839 1.042
C 1.901 -2.125 3.105
H -3.119 4.810 2.120
H -2.992 1.327 1.889
H 0.608 5.199 -0.468
H 1.633 1.517 -3.156
H 3.212 1.100 -0.289
H -3.045 -0.578 -3.393
H -2.796 -3.795 -2.344
H 1.601 -0.180 3.728
H 1.566 -3.385 4.689
H 3.872 -2.334 2.533

Bonds of each atom but hydrogen, with their lengths:
C1: C2 2.516, H9 2.039, H10 2.047
C2: C1 2.516, C3 2.847, H11 2.048
C3: C2 2.847, C4 2.849, H12 2.063, H13 2.062
C4: C3 2.849, C5 2.828, N7 2.404
C5: C4 2.828, Br6 3.693, H14 2.053, H15 2.047
Br6: C5 3.693
N7: C4 2.404, C8 2.752
C8: N7 2.752, H16 2.064, H17 2.052, H18 2.063

Double bonds: C1=C2, C4=N7

SMILES: C=CC/C(CBr)=N\C

27
C12H11NO3
N 3.632 6.057 7.985
C 3.138 4.540 6.485
C 2.517 2.669 4.626
C 3.790 2.632 2.314
C 3.181 0.823 0.516
C 1.296 -0.968 0.989
C 0.557 -2.897 -0.967
C -1.164 -1.868 -3.075
C -3.233 -0.084 -2.140
C -5.130 -1.344 -0.447
O -5.213 -3.587 -0.042
C 0.351 -0.647 -5.171
O 2.619 -0.568 -5.314
O -1.154 0.327 -6.982
C 0.057 -0.919 3.317
C 0.649 0.880 5.130
H 5.252 4.007 1.945
H 4.169 0.785 -1.270
H -0.454 -4.428 -0.039
H 2.243 -3.681 -1.848
H -2.104 -3.484 -3.957
H -2.439 1.530 -1.123
H -4.287 0.705 -3.730
H -6.531 -0.061 0.416
H -0.045 0.996 -8.267
H -1.382 -2.316 3.717
H -0.314 0.904 6.931

Bonds of each atom but hydrogen, with their lengths:
N1: C2 2.190
C2: N1 2.190, C3 2.710
C3: C2 2.710, C4 2.640, C16 2.635
C4: C3 2.640, C5 2.622, H17 2.041
C5: C4 2.622, C6 2.643, H18 2.041
C6: C5 2.643, C7 2.845, C15 2.638
C7: C6 2.845, C8 2.909, H19 2.056, H20 2.058
C8: C7 2.909, C9 2.887, C12 2.860, H21 2.067
C9: C8 2.887, C10 2.838, H22 2.066, H23 2.064
C10: C9 2.838, O11 2.281, H24 2.087
O11: C10 2.281
C12: C8 2.860, O13 2.274, O14 2.548
O13: C12 2.274
O14: C12 2.548, H25 1.824
C15: C6 2.638, C16 2.622, H26 2.045
C16: C3 2.635, C15 2.622, H27 2.042

Double bonds: C10=O11, C12=O13
Triple bond: N1#C2
Aromatic bonds: C3:C4, C3:C16, C4:C5, C5:C6, C6:C15, C15:C16

SMILES: N#Cc1ccc(C[C@@H](CC=O)C(=O)O)cc1

21
C7H12N2
C -4.146 -4.539 0.496
C -1.751 -3.990 -0.044
C -0.819 -1.369 -0.586
C 0.309 -1.253 -3.191
C -0.571 0.216 -5.034
N 1.128 -0.742 1.290
C 1.978 1.787 1.229
C 1.988 3.343 3.218
N 2.820 5.876 3.182
H -5.575 -3.077 0.561
H -4.743 -6.454 0.870
H -0.333 -5.469 -0.097
H -2.421 -0.053 -0.502
H 1.924 -2.473 -3.509
H 0.273 0.213 -6.893
H -2.168 1.453 -4.723
H 0.505 -1.205 3.035
H 2.702 2.400 -0.586
H 1.228 2.728 5.017
H 3.766 6.305 1.582
H 3.913 6.306 4.682

Bonds of each atom but hydrogen, with their lengths:
C1: C2 2.516, H10 2.045, H11 2.040
C2: C1 2.516, C3 2.834, H12 2.050
C3: C2 2.834, C4 2.841, N6 2.775, H13 2.075
C4: C3 2.841, C5 2.516, H14 2.049
C5: C4 2.516, H15 2.042, H16 2.044
N6: C3 2.775, C7 2.669, H17 1.910
C7: N6 2.669, C8 2.525, H18 2.048
C8: C7 2.525, N9 2.666, H19 2.047
N9: C8 2.666, H20 1.908, H21 1.905

Double bonds: C1=C2, C4=C5, C7=C8

SMILES: C=CC(C=C)N/C=C/N

20
C8H10O2
C -3.161 -4.746 -2.128
O -1.212 -3.205 -1.061
C 1.088 -3.616 -2.050
O 1.498 -5.126 -3.710
C 3.069 -2.013 -0.902
C 2.633 -0.453 0.974
C 2.115 1.098 2.822
C 1.152 3.707 2.459
C 0.321 4.581 -0.101
C -1.626 4.056 1.894
H -3.320 -4.402 -4.147
H -2.753 -6.734 -1.816
H -4.882 -4.199 -1.161
H 4.929 -2.222 -1.721
H 2.307 0.411 4.743
H 1.994 5.105 3.687
H 0.687 6.523 -0.596
H 0.479 3.247 -1.637
H -2.586 5.635 2.756
H -2.729 2.352 1.692

Bonds of each atom but hydrogen, with their lengths:
C1: O2 2.704, H11 2.054, H12 2.053, H13 2.048
O2: C1 2.704, C3 2.537
C3: O2 2.537, O4 2.281, C5 2.795
O4: C3 2.281
C5: C3 2.795, C6 2.479, H14 2.043
C6: C5 2.479, C7 2.468
C7: C6 2.468, C8 2.805, H15 2.049
C8: C7 2.805, C9 2.830, C10 2.856, H16 2.042
C9: C8 2.830, C10 2.837, H17 2.037, H18 2.041
C10: C8 2.856, C9 2.837, H19 2.039, H20 2.040

Double bonds: C3=O4, C5=C6, C6=C7

SMILES: COC(=O)C=C=CC1CC1

22
C9H11NO
O 1.663 0.408 6.164
C -0.936 1.023 6.299
C -2.493 -0.436 4.361
C -1.752 0.270 1.729
C -0.431 -1.240 0.190
C 0.432 -0.616 -2.370
C -0.404 1.490 -3.723
C 0.546 1.929 -6.124
N 2.237 0.446 -7.275
C 3.016 -1.576 -5.985
C 2.180 -2.180 -3.571
H 2.189 0.616 4.439
H -1.538 0.528 8.202
H -1.224 3.057 6.049
H -4.491 -0.019 4.673
H -2.206 -2.455 4.659
H -2.248 2.165 1.114
H 0.082 -3.108 0.867
H -1.795 2.766 -2.944
H -0.089 3.554 -7.192
H 4.376 -2.775 -6.930
H 2.888 -3.852 -2.632

Bonds of each atom but hydrogen, with their lengths:
O1: C2 2.674, H12 1.815
C2: O1 2.674, C3 2.882, H13 2.056, H14 2.069
C3: C2 2.882, C4 2.824, H15 2.065, H16 2.061
C4: C3 2.824, C5 2.529, H17 2.053
C5: C4 2.529, C6 2.773, H18 2.052
C6: C5 2.773, C7 2.639, C11 2.635
C7: C6 2.639, C8 2.619, H19 2.042
C8: C7 2.619, N9 2.527, H20 2.046
N9: C8 2.527, C10 2.522
C10: N9 2.522, C11 2.625, H21 2.045
C11: C6 2.635, C10 2.625, H22 2.044

Double bond: C4=C5
Aromatic bonds: C6:C7, C6:C11, C7:C8, C8:N9, N9:C10, C10:C11

SMILES: OCC/C=C/c1ccncc1

22
C7H11NO3
C 0.831 -0.644 5.627
N 0.607 -2.429 3.555
C -2.000 -2.777 2.765
C 2.297 -1.967 1.549
O 1.897 0.502 0.323
C 0.628 0.499 -1.869
O -0.125 -1.375 -2.932
C 0.301 3.144 -2.760
C -0.604 3.834 -5.023
C -1.418 2.145 -7.101
O -2.248 3.031 -9.046
H 2.799 -0.507 6.209
H -0.275 -1.324 7.221
H 0.156 1.249 5.123
H -2.879 -1.010 2.122
H -2.084 -4.136 1.228
H -3.091 -3.491 4.355
H 4.219 -1.840 2.259
H 2.119 -3.409 0.103
H 0.877 4.577 -1.425
H -0.765 5.824 -5.465
H -1.235 0.107 -6.819

Bonds of each atom but hydrogen, with their lengths:
C1: N2 2.744, H12 2.057, H13 2.056, H14 2.072
N2: C1 2.744, C3 2.746, C4 2.663
C3: N2 2.746, H15 2.076, H16 2.053, H17 2.056
C4: N2 2.663, O5 2.786, H18 2.053, H19 2.050
O5: C4 2.786, C6 2.533
C6: O5 2.533, O7 2.282, C8 2.810
O7: C6 2.282
C8: C6 2.810, C9 2.533, H20 2.041
C9: C8 2.533, C10 2.799, H21 2.045
C10: C9 2.799, O11 2.293, H22 2.066
O11: C10 2.293

Double bonds: C6=O7, C8=C9, C10=O11

SMILES: CN(C)COC(=O)/C=C\C=O

26
C12H12O2
C -1.084 4.059 -5.501
C -1.992 3.122 -3.331
C -0.359 2.093 -1.384
C -1.147 1.220 0.876
C -3.846 1.248 1.744
C -5.261 -1.148 1.161
C -4.396 -3.068 -0.219
C 0.705 0.280 2.769
O 0.286 0.467 5.033
C 3.097 -0.904 1.982
C 5.180 -1.451 3.396
C 6.908 -2.699 1.755
C 5.740 -2.834 -0.528
O 3.425 -1.752 -0.436
H 0.925 4.092 -5.875
H -2.326 4.805 -6.939
H -4.012 3.097 -3.014
H 1.638 2.059 -1.823
H -4.859 2.849 0.928
H -3.850 1.538 3.785
H -7.142 -1.270 1.965
H -2.534 -3.036 -1.061
H -5.545 -4.727 -0.534
H 5.400 -1.008 5.367
H 8.758 -3.407 2.203
H 6.279 -3.616 -2.321

Bonds of each atom but hydrogen, with their lengths:
C1: C2 2.532, H15 2.044, H16 2.041
C2: C1 2.532, C3 2.742, H17 2.045
C3: C2 2.742, C4 2.548, H18 2.045
C4: C3 2.548, C5 2.835, C8 2.810
C5: C4 2.835, C6 2.843, H19 2.063, H20 2.062
C6: C5 2.843, C7 2.518, H21 2.049
C7: C6 2.518, H22 2.044, H23 2.042
C8: C4 2.810, O9 2.310, C10 2.783
O9: C8 2.310
C10: C8 2.783, C11 2.576, O14 2.583
C11: C10 2.576, C12 2.690, H24 2.032
C12: C11 2.690, C13 2.568, H25 2.031
C13: C12 2.568, O14 2.557, H26 2.029
O14: C10 2.583, C13 2.557

Double bonds: C1=C2, C3=C4, C6=C7, C8=O9
Aromatic bonds: C10:C11, C10:O14, C11:C12, C12:C13, C13:O14

SMILES: C=C/C=C(\CC=C)C(=O)c1ccco1

27
C9H16SSi
C 4.018 -3.288 0.147
C 2.933 -1.511 -1.851
C 4.710 0.738 -2.206
C 2.714 -2.930 -4.355
C 0.287 -0.592 -1.065
Si -0.152 0.823 2.151
C -3.388 2.153 2.392
C -5.255 1.455 4.065
C -7.559 2.787 3.733
C -7.426 4.495 1.802
S -4.514 4.471 0.409
H 4.348 -2.310 1.933
H 2.736 -4.862 0.513
H 5.821 -4.066 -0.480
H 3.982 2.022 -3.647
H 4.944 1.802 -0.461
H 6.571 0.091 -2.812
H 4.562 -3.594 -4.986
H 1.936 -1.709 -5.821
H 1.476 -4.567 -4.163
H -1.045 -2.175 -1.168
H -0.392 0.793 -2.448
H 0.027 -1.106 4.164
H 1.745 2.809 2.662
H -4.968 0.021 5.489
H -9.230 2.492 4.863
H -8.879 5.758 1.136

Bonds of each atom but hydrogen, with their lengths:
C1: C2 2.886, H12 2.063, H13 2.063, H14 2.061
C2: C1 2.886, C3 2.888, C4 2.886, C5 2.909
C3: C2 2.888, H15 2.063, H16 2.057, H17 2.061
C4: C2 2.886, H18 2.063, H19 2.060, H20 2.061
C5: C2 2.909, Si6 3.541, H21 2.071, H22 2.072
Si6: C5 3.541, C7 3.507, H23 2.794, H24 2.794
C7: Si6 3.507, C8 2.602, S11 3.252
C8: C7 2.602, C9 2.682, H25 2.041
C9: C8 2.682, C10 2.581, H26 2.039
C10: C9 2.581, S11 3.228, H27 2.037
S11: C7 3.252, C10 3.228

Aromatic bonds: C7:C8, C7:S11, C8:C9, C9:C10, C10:S11

SMILES: CC(C)(C)C[SiH2]c1cccs1